Calculated electron affinities of radicals (isolated molecules, 298.15 K, from a machine-learned potential, ±1.8 kJ/mol)

| radical | anion | electron affinity (kJ/mol) |
| --- | --- | --- |
| CP(C)NC(=O)N[NH] | CP(C)NC(=O)N[NH-] | 116.8 |
| CP(C)NC(=O)[N]N | CP(C)NC(=O)[N-]N | 164.6 |
| CO[N]C(N)=O | CO[N-]C(N)=O | 189.8 |
| NC(=O)[N]C1CC1 | NC(=O)[N-]C1CC1 | 211.7 |
| CP(C)[N]C(=O)NN | CP(C)[N-]C(=O)NN | 231.2 |
| N#CNC(=O)N[O] | N#CNC(=O)N[O-] | 237.5 |
| CP(C)[N]C(=O)NCO | CP(C)[N-]C(=O)NCO | 240.2 |
| [NH]C(=O)NC1CC1 | [NH-]C(=O)NC1CC1 | 249.3 |
| [CH2]S(=O)(=O)NC(N)=O | [CH2-]S(=O)(=O)NC(N)=O | 264.5 |
| CONC([NH])=O | CONC([NH-])=O | 279.5 |
| N#CNC(=O)N[S] | N#CNC(=O)N[S-] | 280.8 |
| N#CNC(=O)[N]O | N#CNC(=O)[N-]O | 283.0 |
| N#CNC(=O)[N]S | N#CNC(=O)[N-]S | 286.1 |
| CP(C)NC(=O)NC[O] | CP(C)NC(=O)NC[O-] | 286.1 |
| CP(C)NC(=O)[N]CO | CP(C)NC(=O)[N-]CO | 298.2 |
| [NH]C(=O)NC(F)F | [NH-]C(=O)NC(F)F | 314.7 |
| [NH]C(=O)NB(O)O | [NH-]C(=O)NB(O)O | 317.5 |
| NC(=O)[N]B(O)O | NC(=O)[N-]B(O)O | 320.3 |
| [NH]C(=O)NC(N)=O | [NH-]C(=O)NC(N)=O | 331.3 |
| NC(=O)[N]C(N)=O | NC(=O)[N-]C(N)=O | 332.2 |
| NC(=O)[N]C(F)F | NC(=O)[N-]C(F)F | 336.2 |
| CS(=O)(=O)NC([NH])=O | CS(=O)(=O)NC([NH-])=O | 340.2 |
| N#CNC([NH])=O | N#CNC([NH-])=O | 348.7 |
| N#C[N]C(N)=O | N#C[N-]C(N)=O | 356.9 |
| N#C[N]C(=O)NS | N#C[N-]C(=O)NS | 381.4 |
| NC(=O)NB([O])O | NC(=O)NB([O-])O | 386.5 |
| N#C[N]C(=O)NO | N#C[N-]C(=O)NO | 388.7 |
| CS(=O)(=O)[N]C(N)=O | CS(=O)(=O)[N-]C(N)=O | 388.8 |
| N#C[N]C(=O)NC(F)F | N#C[N-]C(=O)NC(F)F | 408.2 |
| N#CNC(=O)[N]C(F)F | N#CNC(=O)[N-]C(F)F | 426.4 |